# Electron affinities of radicals (calculated, isolated molecules, 298.15 K, machine-learned potential, ±0.5 kcal/mol)

radical                        anion                         electron affinity (kcal/mol)
C=C(C)[CH]C(=O)NC              C=C(C)[CH-]C(=O)NC            35.5
N#C[C]1CCC([N+](=O)[O-])C1     N#C[C-]1CCC([N+](=O)[O-])C1   40.3
[NH]c1ccc(C(F)Cl)cc1           [NH-]c1ccc(C(F)Cl)cc1         50.8
C1=C[N]C(COc2ccc3cccnc3c2)=C1  c1c[n-]c(COc2ccc3cccnc3c2)c1  57.4
C#Cc1ccc(OC([CH2])=O)s1        C#Cc1ccc(OC([CH2-])=O)s1      57.4
C=C(C)CC(=O)[N]C               C=C(C)CC(=O)[N-]C             62.7
[C]#Cc1ccc(OC(C)=O)s1          [C-]#Cc1ccc(OC(C)=O)s1        73.5
O=C(O)[CH]S(=O)(=O)O           O=C(O)[CH-]S(=O)(=O)O         83.2
[O]S(=O)(=O)CC(=O)O            O=C(O)CS(=O)(=O)[O-]          124.3